Electron affinities of radicals, computed (isolated molecules, 298.15 K, from a machine-learned potential, ±1.9 kJ/mol):

| radical | anion | electron affinity (kJ/mol) |
| --- | --- | --- |
| [S]c1nccc(Cl)n1 | [S-]c1nccc(Cl)n1 | 296.6 |